Enthalpies of isomers, calculated (isolated molecules, 298.15 K, machine-learned potential, ±1 kJ/mol)

C12H9ClO2

isomer	ΔH relative to the lowest isomer listed (kJ/mol)
C=C/C=C(/C(=O)C=O)c1ccc(Cl)cc1	0
C=C/C=C(\C(=O)C=O)c1ccc(Cl)cc1	8

C5H12N2O2S

isomer	ΔH relative to the lowest isomer listed (kJ/mol)
CN(C)C/C(=N/O)[S@](C)=O	0
CN(C)C/C(=N\O)[S@](C)=O	3

C8H7N5S

isomer	ΔH relative to the lowest isomer listed (kJ/mol)
N/C(=C\c1cnccn1)c1nncs1	0
N/C(=C/c1cnccn1)c1nncs1	36

C15H23P

isomer	ΔH relative to the lowest isomer listed (kJ/mol)
Cc1ccc([C@@H]2CC[C@@H](P(C)C)CC2)cc1	0
Cc1ccc([C@@H]2CC[C@H](P(C)C)CC2)cc1	4

C9H18N2O2S2

isomer	ΔH relative to the lowest isomer listed (kJ/mol)
CN[C@H]1CCC[C@H]2[C@H]1SC[C@@H]2S(N)(=O)=O	0
CN[C@H]1CCC[C@@H]2[C@H]1SC[C@H]2S(N)(=O)=O	4
CN[C@H]1CCC[C@@H]2[C@H]1SC[C@@H]2S(N)(=O)=O	4
CN[C@H]1CCC[C@H]2[C@H]1SC[C@H]2S(N)(=O)=O	9

C8H15NO2

isomer	ΔH relative to the lowest isomer listed (kJ/mol)
C=C[C@H](COC)O/C=C/CN	0
C=C[C@H](COC)O/C=C\CN	1

C10H12N4O3

isomer	ΔH relative to the lowest isomer listed (kJ/mol)
O=C(N[C@H]1C[C@@H]([N+](=O)[O-])CN1)c1cccnc1	0
O=C(N[C@H]1C[C@H]([N+](=O)[O-])CN1)c1cccnc1	14

C5H9NO2

isomer	ΔH relative to the lowest isomer listed (kJ/mol)
CC(=O)N/C=C\CO	0
CC(=O)N/C=C/CO	5